Tautomeric equilibria, computed (isolated molecules, 298.15 K, ±0.4 kcal/mol)

tautomer A: tautomer B; ΔH (A to B) (kcal/mol); ΔG (A to B) (kcal/mol); B at equilibrium (%)
C=CCOC(=O)C(O)O: C=CCOC(O)C(=O)O; -1.0; -0.7; 76
C=CCOC(=O)C(O)O: C=CCOC(O)=C(O)O; 27.8; 28.0; <1